## Reaction enthalpies from bond strengths (computed, isolated molecules, 298.15 K, bond dissociation enthalpies in kcal/mol, machine-learned potential, ±0.6 kcal/mol)

CC(C)CNC(=O)C(N)Cc1ccccc1 + hydrogen fluoride, F -> NC(Cc1ccccc1)C(=O)NCF + propane, CCC; broken C-C in CC(C)CNC(=O)C(N)Cc1ccccc1 82.6, F-H in hydrogen fluoride, F 136.3; formed C-F in NC(Cc1ccccc1)C(=O)NCF 108.6, C-H in propane, CCC 98.4; ΔH 218.9 - 207.0 = 11.9 kcal/mol

CC(N)C(=O)NCBr + hydrogen, [H][H] -> CCC(=O)NCBr + ammonia, N; broken C-N in CC(N)C(=O)NCBr 82.2, H-H in hydrogen, [H][H] 104.1; formed C-H in CCC(=O)NCBr 93.2, N-H in ammonia, N 107.2; ΔH 186.3 - 200.4 = -14.1 kcal/mol